# Calculated tautomeric equilibria (gas phase, 298.15 K, machine-learned potential, ±0.014 eV)

tautomer A,tautomer B,ΔH (A to B) (eV),ΔG (A to B) (eV),B at equilibrium (%)
CCCC(O)=CO,CCCC(O)C=O,-0.261,-0.251,>99
CCCC(=O)CO,CCCC(O)C=O,0.181,0.182,<1
CCC=C(O)CO,CCCC(O)C=O,-0.341,-0.331,>99